Conformers (computed, isolated molecules, atoms numbered as in the SMILES, hydrogens last, from a machine-learned potential, ±0.1 kcal/mol)

CS(=O)(=O)c1nncc(S(N)(=O)=O)c1OC(F)(F)F:

conformer	shape	energy above the lowest (kcal/mol)
1	C1-S2-C5-N6 -2°; C8-C9-S10-N11 -131°; C9-S10-N11-H24 -104°; C9-C14-O15-C16 88°; C14-O15-C16-F17 -115°	0.00
2	C1-S2-C5-N6 -6°; C8-C9-S10-N11 125°; C9-S10-N11-H24 -120°; C9-C14-O15-C16 -97°; C14-O15-C16-F17 125°	0.11
3	C1-S2-C5-N6 -5°; C8-C9-S10-N11 104°; C9-S10-N11-H24 -117°; C9-C14-O15-C16 85°; C14-O15-C16-F17 139°	0.57
4	C1-S2-C5-N6 -36°; C8-C9-S10-N11 -90°; C9-S10-N11-H24 -104°; C9-C14-O15-C16 -96°; C14-O15-C16-F17 -176°	1.52

CS(=O)(=O)c1nncc2cccc(NCC3CC3)c12:

conformer	shape	energy above the lowest (kcal/mol)
1	C1-S2-C5-N6 4°; C12-C13-N14-C15 1°; C13-N14-C15-C16 175°; N14-C15-C16-C17 79°; hydrogen bond N14-H···O4 1.88 Å	0.00
2	C1-S2-C5-N6 -2°; C12-C13-N14-C15 -7°; C13-N14-C15-C16 180°; N14-C15-C16-C17 145°; hydrogen bond N14-H···O3 1.88 Å	0.17
3	C1-S2-C5-N6 -2°; C12-C13-N14-C15 3°; C13-N14-C15-C16 -88°; N14-C15-C16-C17 26°; hydrogen bond N14-H···O3 1.87 Å	0.44
4	C1-S2-C5-N6 4°; C12-C13-N14-C15 -4°; C13-N14-C15-C16 -76°; N14-C15-C16-C17 -80°; hydrogen bond N14-H···O3 1.86 Å	1.09
5	C1-S2-C5-N6 -5°; C12-C13-N14-C15 0°; C13-N14-C15-C16 -172°; N14-C15-C16-C17 37°; hydrogen bond N14-H···O3 1.90 Å	1.13

CS(=O)(=O)c1nncc2cccc(OC(F)(F)F)c12:

conformer	shape	energy above the lowest (kcal/mol)
1	C1-S2-C5-N6 1°; C12-C13-O14-C15 -58°; C13-O14-C15-F16 -46°	0.00
2	C1-S2-C5-N6 -1°; C12-C13-O14-C15 -65°; C13-O14-C15-F16 -170°	0.03
3	C1-S2-C5-N6 -101°; C12-C13-O14-C15 -45°; C13-O14-C15-F16 79°	4.82